**Enthalpies of isomers (calculated, isolated molecules, 298.15 K, ±3 kJ/mol)**

C6H5F3N2O3:

isomer: enthalpy above the lowest of these (kJ/mol)
- CC(=O)Oc1[nH]cnc1OC(F)(F)F: 0.0
- COc1nc(OC(F)(F)F)ncc1O: 9.8
- CC(=O)Nc1cnc(OC(F)(F)F)o1: 13.6
- FC(F)(F)O[C@@H]1OCNc2cnoc21: 202.4

C7H10O3:

- C=C(C)/C=C/C(=O)OCO: 0.0
- CCCOC(=O)/C=C/C=O: 1.7
- O=C(/C=C/C1CC1)OCO: 46.7
- C=CCOC(=O)/C=C/CO: 64.8
- C/C=C/C(=O)OC[C@@H]1CO1: 96.7

C11H10F2O:

- C=C(/C=C/C(F)F)Oc1ccccc1: 0.0
- C=C(/C=C/Oc1ccccc1)C(F)F: 8.6
- FC(F)[C@H]1C=C[C@@H](c2ccco2)C=C1: 11.7
- COc1ccc(C2=C[C@@H]2C(F)F)cc1: 120.0
- FC(F)[C@@H]1[C@H]2[C@H](Oc3ccccc3)[C@@H]12: 122.8
- COc1ccc([C@@H]2C=C2C(F)F)cc1: 160.4